Bonds broken and formed, calculated (gas phase, 298.15 K, bond dissociation enthalpies in kJ/mol, ±2 kJ/mol)

CC(=O)NCOCC1CO1 + O (water) -> OC1CO1 (hydroxyoxirane) + COCNC(C)=O
Broken: C-C in CC(=O)NCOCC1CO1 399, O-H in O (water) 496
Formed: C-O in OC1CO1 (hydroxyoxirane) 442, C-H in COCNC(C)=O 410
ΔH = 895 - 852 = 43 kJ/mol

CC(=O)NCOCCN + C (methane) -> CCNC(C)=O + NCCO (ethanolamine)
Broken: C-O in CC(=O)NCOCCN 343, C-H in C (methane) 438
Formed: C-C in CCNC(C)=O 350, O-H in NCCO (ethanolamine) 446
ΔH = 781 - 796 = -15 kJ/mol